Electron affinities of radicals (calculated, isolated molecules, 298.15 K, ±0.4 kcal/mol)

radical,anion,electron affinity (kcal/mol)
O[N]C1CCCOOC1,O[N-]C1CCCOOC1,15.3
[O]NC1CCCOOC1,[O-]NC1CCCOOC1,16.7
C=C=CCC[NH],C=C=CCC[NH-],22.0
C=CC(=O)[CH]OC,C=CC(=O)[CH-]OC,38.7
C#C[NH],C#C[NH-],38.8
CS(=O)[C]1CO1,CS(=O)[C-]1CO1,42.9
[CH2]S(=O)C1CO1,[CH2-]S(=O)C1CO1,45.2
[C]#CN,[C-]#CN,46.3
[CH2]S(=O)C(C=O)=CC=C,C=CC=C(C=O)S([CH2-])=O,50.1
O=[N+]([O-])CC#CC[S],O=[N+]([O-])CC#CC[S-],60.0
[O]c1ncc(F)cn1,[O-]c1ncc(F)cn1,75.0